# Conformers, calculated (gas phase, atoms numbered as in the SMILES, hydrogens last, from a machine-learned potential, ±0.4 kJ/mol)

## C=C[C@H](CC(C)=O)C[C@@H](S)C=C

conformer: shape | energy above the lowest (kJ/mol)
- 1: C1-C2-C3-C4 -121°; C2-C3-C4-C5 168°; C3-C4-C5-C6 168°; C2-C3-C8-C9 -63°; C3-C8-C9-S10 166° | 0.00
- 2: C1-C2-C3-C4 14°; C2-C3-C4-C5 165°; C3-C4-C5-C6 170°; C2-C3-C8-C9 -61°; C3-C8-C9-S10 -179° | 4.63
- 3: C1-C2-C3-C4 -114°; C2-C3-C4-C5 -66°; C3-C4-C5-C6 -179°; C2-C3-C8-C9 173°; C3-C8-C9-S10 56° | 4.92
- 4: C1-C2-C3-C4 -111°; C2-C3-C4-C5 65°; C3-C4-C5-C6 -117°; C2-C3-C8-C9 -62°; C3-C8-C9-S10 178° | 6.02
- 5: C1-C2-C3-C4 -122°; C2-C3-C4-C5 58°; C3-C4-C5-C6 56°; C2-C3-C8-C9 -62°; C3-C8-C9-S10 173° | 6.07

## c1nc(CCOCCn2cnnn2)n[nH]1

- 1: N2-C3-C4-C5 68°; C3-C4-C5-O6 47°; C4-C5-O6-C7 62°; C5-O6-C7-C8 -174°; O6-C7-C8-N9 65° | 0.00
- 2: N2-C3-C4-C5 43°; C3-C4-C5-O6 60°; C4-C5-O6-C7 -143°; C5-O6-C7-C8 168°; O6-C7-C8-N9 -65° | 0.32
- 3: N2-C3-C4-C5 132°; C3-C4-C5-O6 -61°; C4-C5-O6-C7 162°; C5-O6-C7-C8 -164°; O6-C7-C8-N9 65° | 3.74
- 4: N2-C3-C4-C5 51°; C3-C4-C5-O6 62°; C4-C5-O6-C7 -146°; C5-O6-C7-C8 78°; O6-C7-C8-N9 63° | 4.32

## C=C[C@H](C#N)N=C=O

- 1: C1-C2-C3-C4 2°; C2-C3-N6-C7 61° | 0.00
- 2: C1-C2-C3-C4 124°; C2-C3-N6-C7 84° | 2.06
- 3: C1-C2-C3-C4 125°; C2-C3-N6-C7 75° | 2.08
- 4: C1-C2-C3-C4 -121°; C2-C3-N6-C7 57° | 3.43

## COC/C=C/C[C@H]1CO1

- 1: C1-O2-C3-C4 71°; O2-C3-C4-C5 -122°; C4-C5-C6-C7 -120°; C5-C6-C7-C8 -143° | 0.00
- 2: C1-O2-C3-C4 -71°; O2-C3-C4-C5 122°; C4-C5-C6-C7 -119°; C5-C6-C7-C8 -143° | 0.21
- 3: C1-O2-C3-C4 -176°; O2-C3-C4-C5 -125°; C4-C5-C6-C7 -122°; C5-C6-C7-C8 -143° | 1.03
- 4: C1-O2-C3-C4 -179°; O2-C3-C4-C5 1°; C4-C5-C6-C7 116°; C5-C6-C7-C8 90° | 1.16
- 5: C1-O2-C3-C4 176°; O2-C3-C4-C5 125°; C4-C5-C6-C7 -119°; C5-C6-C7-C8 -144° | 1.23

## CC[C@H]1CCN[C@H](NC(=O)N[C@H]2CCCCNN2)S1

- 1: C1-C2-C3-C4 169°; N6-C7-N8-C9 -67°; C7-N8-C9-O10 -152°; N8-C9-N11-C12 -173°; C9-N11-C12-C13 165°; C2 on C3 axial; N8 on C7 equatorial; hydrogen bond N11-H···N6 2.09 Å | 0.00
- 2: C1-C2-C3-C4 170°; N6-C7-N8-C9 77°; C7-N8-C9-O10 157°; N8-C9-N11-C12 -172°; C9-N11-C12-C13 78°; C2 on C3 axial; N8 on C7 equatorial; hydrogen bond N11-H···N6 2.16 Å | 1.76
- 3: C1-C2-C3-C4 168°; N6-C7-N8-C9 129°; C7-N8-C9-O10 -10°; N8-C9-N11-C12 -173°; C9-N11-C12-C13 162°; C2 on C3 axial; N8 on C7 equatorial | 6.74
- 4: C1-C2-C3-C4 69°; N6-C7-N8-C9 75°; C7-N8-C9-O10 -7°; N8-C9-N11-C12 169°; C9-N11-C12-C13 176° | 18.83
- 5: C1-C2-C3-C4 -68°; N6-C7-N8-C9 137°; C7-N8-C9-O10 -13°; N8-C9-N11-C12 175°; C9-N11-C12-C13 96°; C2 on C3 axial; N8 on C7 equatorial | 25.18

## CC[C@H]1CCN[C@H](NC(=O)N[C@@H]2CCCCNN2)S1

- 1: C1-C2-C3-C4 179°; N6-C7-N8-C9 70°; C7-N8-C9-O10 6°; N8-C9-N11-C12 -21°; C9-N11-C12-C13 -160° | 0.00
- 2: C1-C2-C3-C4 -56°; N6-C7-N8-C9 69°; C7-N8-C9-O10 -12°; N8-C9-N11-C12 170°; C9-N11-C12-C13 -81°; C2 on C3 equatorial; N8 on C7 axial; hydrogen bond N6-H···O10 2.29 Å | 0.48
- 3: C1-C2-C3-C4 175°; N6-C7-N8-C9 69°; C7-N8-C9-O10 -14°; N8-C9-N11-C12 18°; C9-N11-C12-C13 -87°; C2 on C3 equatorial; N8 on C7 axial; hydrogen bond N6-H···O10 2.27 Å | 3.88
- 4: C1-C2-C3-C4 66°; N6-C7-N8-C9 158°; C7-N8-C9-O10 -151°; N8-C9-N11-C12 170°; C9-N11-C12-C13 -79°; C2 on C3 equatorial; N8 on C7 axial | 6.10
- 5: C1-C2-C3-C4 167°; N6-C7-N8-C9 -46°; C7-N8-C9-O10 150°; N8-C9-N11-C12 -174°; C9-N11-C12-C13 -83°; C2 on C3 axial; N8 on C7 equatorial | 12.44